# Computed enthalpies of homolysis (isolated molecules, 298.15 K, ±2 kJ/mol)

## CC(C)c1ccc2nc(O)[nH]c2c1

bond  radicals formed                                    enthalpy of homolysis (kJ/mol)
C-C   methyl radical, [CH3] + C[CH]c1ccc2nc(O)[nH]c2c1   318
C-C   isopropyl radical, C[CH]C + Oc1nc2cc[c]cc2[nH]1    422
C-O   CC(C)c1ccc2n[c][nH]c2c1 + hydroxyl radical, [OH]   504
C-H   [CH2]C(C)c1ccc2nc(O)[nH]c2c1 + hydrogen atom, [H]  424
C-H   C[C](C)c1ccc2nc(O)[nH]c2c1 + hydrogen atom, [H]    362
C-H   CC(C)c1[c]cc2nc(O)[nH]c2c1 + hydrogen atom, [H]    470
C-H   CC(C)c1c[c]c2nc(O)[nH]c2c1 + hydrogen atom, [H]    478
O-H   CC(C)c1ccc2nc([O])[nH]c2c1 + hydrogen atom, [H]    334
N-H   CC(C)c1ccc2c(c1)[N]C(O)=N2 + hydrogen atom, [H]    388
C-H   CC(C)c1[c]c2[nH]c(O)nc2cc1 + hydrogen atom, [H]    473

## CC(C)c1ccc2nc(S(C)(=O)=O)[nH]c2c1

bond  radicals formed                                             enthalpy of homolysis (kJ/mol)
C-C   methyl radical, [CH3] + C[CH]c1ccc2nc(S(C)(=O)=O)[nH]c2c1   320
C-C   isopropyl radical, C[CH]C + CS(=O)(=O)c1nc2cc[c]cc2[nH]1    424
C-S   CC(C)c1ccc2n[c][nH]c2c1 + C[S](=O)=O                        350
C-S   CC(C)c1ccc2nc([S](=O)=O)[nH]c2c1 + methyl radical, [CH3]    311
C-H   [CH2]C(C)c1ccc2nc(S(C)(=O)=O)[nH]c2c1 + hydrogen atom, [H]  425
C-H   C[C](C)c1ccc2nc(S(C)(=O)=O)[nH]c2c1 + hydrogen atom, [H]    362
C-H   CC(C)c1[c]cc2nc(S(C)(=O)=O)[nH]c2c1 + hydrogen atom, [H]    471
C-H   CC(C)c1c[c]c2nc(S(C)(=O)=O)[nH]c2c1 + hydrogen atom, [H]    480
C-H   [CH2]S(=O)(=O)c1nc2ccc(C(C)C)cc2[nH]1 + hydrogen atom, [H]  438
N-H   CC(C)c1ccc2c(c1)[N]C(S(C)(=O)=O)=N2 + hydrogen atom, [H]    428
C-H   CC(C)c1[c]c2[nH]c(S(C)(=O)=O)nc2cc1 + hydrogen atom, [H]    475

## CC(C)c1ccc2nc[nH]c2c1

bond  radicals formed                                 enthalpy of homolysis (kJ/mol)
C-C   methyl radical, [CH3] + C[CH]c1ccc2nc[nH]c2c1   320
C-C   isopropyl radical, C[CH]C + [c]1ccc2nc[nH]c2c1  422
C-H   [CH2]C(C)c1ccc2nc[nH]c2c1 + hydrogen atom, [H]  425
C-H   C[C](C)c1ccc2nc[nH]c2c1 + hydrogen atom, [H]    363
C-H   CC(C)c1[c]cc2nc[nH]c2c1 + hydrogen atom, [H]    470
C-H   CC(C)c1c[c]c2nc[nH]c2c1 + hydrogen atom, [H]    478
C-H   CC(C)c1ccc2n[c][nH]c2c1 + hydrogen atom, [H]    484
N-H   CC(C)c1ccc2c(c1)[N]C=N2 + hydrogen atom, [H]    412
C-H   CC(C)c1[c]c2[nH]cnc2cc1 + hydrogen atom, [H]    473

## CC(C)c1nc2ccc(C#N)cc2[nH]1

bond  radicals formed                                      enthalpy of homolysis (kJ/mol)
C-C   methyl radical, [CH3] + C[CH]c1nc2ccc(C#N)cc2[nH]1   320
C-C   isopropyl radical, C[CH]C + N#Cc1ccc2n[c][nH]c2c1    454
C-C   CC(C)c1nc2cc[c]cc2[nH]1 + [C]#N                      565
C-H   [CH2]C(C)c1nc2ccc(C#N)cc2[nH]1 + hydrogen atom, [H]  425
C-H   C[C](C)c1nc2ccc(C#N)cc2[nH]1 + hydrogen atom, [H]    355
C-H   CC(C)c1nc2[c]cc(C#N)cc2[nH]1 + hydrogen atom, [H]    481
C-H   CC(C)c1nc2c[c]c(C#N)cc2[nH]1 + hydrogen atom, [H]    480
C-H   CC(C)c1nc2ccc(C#N)[c]c2[nH]1 + hydrogen atom, [H]    481
N-H   CC(C)C1=Nc2ccc(C#N)cc2[N]1 + hydrogen atom, [H]      421